Deprotonation enthalpies, computed (isolated molecules, 298.15 K, ±0.6 kcal/mol):

COC(O)(Cc1ccncc1)OC(C)=O

ion formed: atom; deprotonation enthalpy (kcal/mol)
[CH2-]C(=O)OC(O)(Cc1ccncc1)OC: C; 352.1

CC(C)c1ccc2nc(C(C)(C)C)[nH]c2c1

CC(C)c1ccc2nc(C(C)(C)C)[n-]c2c1: N; 340.3

COS(=O)(=O)OCS(C)=O

[CH2-]S(=O)COS(=O)(=O)OC: C; 357.0
COS(=O)(=O)O[CH-]S(C)=O: C; 357.5